**Conformers, calculated (gas phase, atoms numbered as in the SMILES, hydrogens last, machine-learned potential, ±0.1 kcal/mol)**

NC(=O)N1C[C@H]2O[C@H](COc3cccc4c3CCCCCC4)N[C@H]21:

| conformer | shape | ΔE (kcal/mol) |
| --- | --- | --- |
| 1 | H25-N1-C2-O3 -12°; N1-C2-N4-C5 -159°; O7-C8-C9-O10 -71°; C8-C9-O10-C11 166°; C9-O10-C11-C12 75°; hydrogen bond N1-H···N23 2.28 Å | 0.00 |
| 2 | H25-N1-C2-O3 -153°; N1-C2-N4-C5 163°; O7-C8-C9-O10 -68°; C8-C9-O10-C11 -96°; C9-O10-C11-C12 6° | 0.20 |
| 3 | H25-N1-C2-O3 16°; N1-C2-N4-C5 -35°; O7-C8-C9-O10 -69°; C8-C9-O10-C11 169°; C9-O10-C11-C12 11° | 0.31 |
| 4 | H25-N1-C2-O3 16°; N1-C2-N4-C5 -35°; O7-C8-C9-O10 -75°; C8-C9-O10-C11 102°; C9-O10-C11-C12 -19° | 1.14 |
| 5 | H25-N1-C2-O3 157°; N1-C2-N4-C5 -29°; O7-C8-C9-O10 74°; C8-C9-O10-C11 -176°; C9-O10-C11-C12 -4° | 2.35 |

NC(=O)N1C[C@H]2O[C@@H](COc3cccc4c3CCCCCC4)N[C@H]21:

| conformer | shape | ΔE (kcal/mol) |
| --- | --- | --- |
| 1 | H25-N1-C2-O3 -150°; N1-C2-N4-C5 171°; O7-C8-C9-O10 -174°; C8-C9-O10-C11 -159°; C9-O10-C11-C12 -19° | 0.00 |
| 2 | H25-N1-C2-O3 -155°; N1-C2-N4-C5 158°; O7-C8-C9-O10 69°; C8-C9-O10-C11 -180°; C9-O10-C11-C12 -2° | 2.52 |
| 3 | H25-N1-C2-O3 156°; N1-C2-N4-C5 -33°; O7-C8-C9-O10 -176°; C8-C9-O10-C11 -87°; C9-O10-C11-C12 -53° | 4.27 |
| 4 | H25-N1-C2-O3 -156°; N1-C2-N4-C5 157°; O7-C8-C9-O10 -175°; C8-C9-O10-C11 -179°; C9-O10-C11-C12 -5° | 5.13 |
| 5 | H25-N1-C2-O3 -156°; N1-C2-N4-C5 157°; O7-C8-C9-O10 -72°; C8-C9-O10-C11 -76°; C9-O10-C11-C12 -8° | 5.71 |

NC(=O)N1CC[C@H](/C=C\c2cc(N)nc3ncsc23)NC1:

| conformer | shape | ΔE (kcal/mol) |
| --- | --- | --- |
| 1 | H22-N1-C2-O3 146°; N1-C2-N4-C5 -171°; C6-C7-C8-C9 102°; C8-C9-C10-C11 -42°; C11-C12-N13-H32 30° | 0.00 |
| 2 | H22-N1-C2-O3 14°; N1-C2-N4-C5 -25°; C6-C7-C8-C9 61°; C8-C9-C10-C11 66°; C11-C12-N13-H32 -165° | 1.18 |
| 3 | H22-N1-C2-O3 13°; N1-C2-N4-C5 -26°; C6-C7-C8-C9 -152°; C8-C9-C10-C11 -47°; C11-C12-N13-H32 31° | 2.88 |
| 4 | H22-N1-C2-O3 12°; N1-C2-N4-C5 -177°; C6-C7-C8-C9 122°; C8-C9-C10-C11 51°; C11-C12-N13-H32 -166° | 3.01 |
| 5 | H22-N1-C2-O3 15°; N1-C2-N4-C5 1°; C6-C7-C8-C9 105°; C8-C9-C10-C11 -80°; C11-C12-N13-H32 -31° | 3.03 |

NC(=O)N1CCC(Oc2ncccn2)CC1:

| conformer | shape | ΔE (kcal/mol) |
| --- | --- | --- |
| 1 | H17-N1-C2-O3 -15°; N1-C2-N4-C5 171°; C6-C7-O8-C9 -80°; C7-O8-C9-N10 178° | 0.00 |
| 2 | H17-N1-C2-O3 -147°; N1-C2-N4-C5 171°; C6-C7-O8-C9 -159°; C7-O8-C9-N10 -179° | 0.04 |
| 3 | H17-N1-C2-O3 147°; N1-C2-N4-C5 -26°; C6-C7-O8-C9 80°; C7-O8-C9-N10 -179° | 0.70 |
| 4 | H17-N1-C2-O3 14°; N1-C2-N4-C5 -27°; C6-C7-O8-C9 160°; C7-O8-C9-N10 -1° | 0.70 |
| 5 | H17-N1-C2-O3 -146°; N1-C2-N4-C5 174°; C6-C7-O8-C9 -80°; C7-O8-C9-N10 -1° | 1.03 |

NC(=O)N1CC[C@H]([N+](=O)[O-])N[C@H]1CCc1nnco1:

| conformer | shape | ΔE (kcal/mol) |
| --- | --- | --- |
| 1 | H20-N1-C2-O3 -164°; N1-C2-N4-C5 171°; C6-C7-N8-O9 -144°; N11-C12-C13-C14 -75°; C12-C13-C14-C15 -70°; hydrogen bond N1-H···N16 2.14 Å | 0.00 |
| 2 | H20-N1-C2-O3 -9°; N1-C2-N4-C5 175°; C6-C7-N8-O9 20°; N11-C12-C13-C14 176°; C12-C13-C14-C15 66°; hydrogen bond N1-H···N16 2.10 Å | 1.16 |
| 3 | H20-N1-C2-O3 -15°; N1-C2-N4-C5 -9°; C6-C7-N8-O9 35°; N11-C12-C13-C14 63°; C12-C13-C14-C15 68° | 1.74 |
| 4 | H20-N1-C2-O3 12°; N1-C2-N4-C5 -25°; C6-C7-N8-O9 46°; N11-C12-C13-C14 64°; C12-C13-C14-C15 -67° | 2.66 |
| 5 | H20-N1-C2-O3 146°; N1-C2-N4-C5 -173°; C6-C7-N8-O9 103°; N11-C12-C13-C14 -66°; C12-C13-C14-C15 62° | 2.91 |

NC(=O)N1CC[C@H]([N+](=O)[O-])N[C@@H]1CCc1nnco1:

| conformer | shape | ΔE (kcal/mol) |
| --- | --- | --- |
| 1 | H20-N1-C2-O3 161°; N1-C2-N4-C5 -170°; C6-C7-N8-O9 -81°; N11-C12-C13-C14 71°; C12-C13-C14-C15 73°; hydrogen bond N1-H···N16 2.13 Å | 0.00 |
| 2 | H20-N1-C2-O3 9°; N1-C2-N4-C5 -169°; C6-C7-N8-O9 -78°; N11-C12-C13-C14 174°; C12-C13-C14-C15 -71°; hydrogen bond N1-H···N16 2.05 Å | 0.50 |
| 3 | H20-N1-C2-O3 149°; N1-C2-N4-C5 -43°; C6-C7-N8-O9 85°; N11-C12-C13-C14 75°; C12-C13-C14-C15 71° | 2.11 |
| 4 | H20-N1-C2-O3 -137°; N1-C2-N4-C5 19°; C6-C7-N8-O9 -3°; N11-C12-C13-C14 -69°; C12-C13-C14-C15 -87° | 2.69 |
| 5 | H20-N1-C2-O3 12°; N1-C2-N4-C5 3°; C6-C7-N8-O9 39°; N11-C12-C13-C14 -66°; C12-C13-C14-C15 62° | 3.92 |